Calculated conformers of COC(=O)[C@H]1CCCC[C@H](C(C)C)[C@@H](Br)N1 (gas phase, atoms numbered as in the SMILES, hydrogens last, machine-learned potential, ±0.1 kcal/mol)

conformer	shape	energy above the lowest (kcal/mol)
1	C1-O2-C3-O4 0°; O2-C3-C5-C6 -152°; C9-C10-C11-C12 68°	0.00
2	C1-O2-C3-O4 -7°; O2-C3-C5-C6 -168°; C9-C10-C11-C12 -60°	0.63
3	C1-O2-C3-O4 -7°; O2-C3-C5-C6 -170°; C9-C10-C11-C12 72°	0.92
4	C1-O2-C3-O4 1°; O2-C3-C5-C6 69°; C9-C10-C11-C12 72°; hydrogen bond N16-H···O4 2.17 Å	2.13
5	C1-O2-C3-O4 0°; O2-C3-C5-C6 -153°; C9-C10-C11-C12 137°	2.82